## Deprotonation enthalpies, computed (gas phase, 298.15 K, machine-learned potential, ±2 kJ/mol)

### CC(C)CNC(=O)C(N)Cl

ion formed: atom, deprotonation enthalpy (kJ/mol)
- CC(C)C[N-]C(=O)C(N)Cl: N, 1458.8

### NC(=O)c1ccc(CO)cn1

- [NH-]C(=O)c1ccc(CO)cn1: N, 1505.5

### C=Cc1nccc(OC(C)=O)n1

- C=Cc1nccc(OC([CH2-])=O)n1: C, 1472.5

### CC(=O)NCS(=O)(=O)NCC(=O)O

- CC(=O)NCS(=O)(=O)NCC(=O)[O-]: O, 1344.3
- CC(=O)NCS(=O)(=O)[N-]CC(=O)O: N, 1374.3
- CC(=O)[N-]CS(=O)(=O)NCC(=O)O: N, 1378.7
- CC(=O)NCS(=O)(=O)N[CH-]C(=O)O: C, 1425.0
- CC(=O)N[CH-]S(=O)(=O)NCC(=O)O: C, 1469.3